## Computed bond dissociation enthalpies (gas phase, 298.15 K, ±2 kJ/mol)

### COCCC=N

bond: radicals formed; bond dissociation enthalpy (kJ/mol)
C-O: [CH3] + N=CCC[O]; 355.3
C-O: C[O] + [CH2]CC=N; 360.6
C-C: [CH2]OC + [CH2]C=N; 318.9
C-C: [CH2]COC + [CH]=N; 375.2
C-H: [CH2]OCCC=N + [H]; 401.3
C-H: CO[CH]CC=N + [H]; 397.2
C-H: COC[CH]C=N + [H]; 375.9
C-H: COCC[C]=N + [H]; 399.4
N-H: COCCC=[N] + [H]; 374.2

### C=CC(OC#N)B(O)O

C-C: [CH]=C + N#CO[CH]B(O)O; 393.5
C-O: C=C[CH]B(O)O + N#C[O]; 199.5
C-O: C=CC([O])B(O)O + [C]#N; 439.2
C-B: C=C[CH]OC#N + O[B]O; 370.5
B-O: C=CC([B]O)OC#N + [OH]; 633.0
C-H: [CH]=CC(OC#N)B(O)O + [H]; 468.2
C-H: C=[C]C(OC#N)B(O)O + [H]; 457.6
C-H: C=C[C](OC#N)B(O)O + [H]; 330.9
O-H: C=CC(OC#N)B([O])O + [H]; 492.6

### CSc1cccc(Br)c1C(=O)O

C-S: [CH3] + O=C(O)c1c([S])cccc1Br; 288.1
C-S: C[S] + O=C(O)c1[c]cccc1Br; 357.8
C-Br: CSc1ccc[c]c1C(=O)O + [Br]; 337.0
C-C: CSc1[c]c(Br)ccc1 + O=[C]O; 419.6
C-O: CSc1cccc(Br)c1[C]=O + [OH]; 446.7
C-H: [CH2]Sc1cccc(Br)c1C(=O)O + [H]; 397.2
C-H: CSc1[c]ccc(Br)c1C(=O)O + [H]; 477.6
C-H: CSc1c[c]cc(Br)c1C(=O)O + [H]; 472.5
C-H: CSc1cc[c]c(Br)c1C(=O)O + [H]; 478.2
O-H: CSc1cccc(Br)c1C([O])=O + [H]; 458.3